# Geometry, computed (isolated molecules, Å, at the energy minimum)

43
C14H24F3NO
C 1.6887 -0.2966 -1.4428
C -1.7391 -1.5823 -2.7435
H 3.1124 0.5686 -0.0698
H 0.0131 3.4043 1.5818
H 2.0927 0.3952 -2.1843
H -2.0121 -2.3885 -3.4236
C 1.5901 1.9211 1.7748
H -2.2096 -0.6630 -3.0945
N -1.9419 -0.8277 -0.4562
C -0.2349 0.4184 0.7497
H 2.1544 -0.7167 0.6288
H 3.0428 3.4572 2.2349
H 2.3682 3.5790 0.6087
H -0.3503 2.1343 2.7537
F -4.0203 -2.7766 0.5471
F -5.6598 -2.6394 -0.8508
H -1.0628 1.1254 0.6859
C 0.4454 2.7583 2.3483
C 2.7129 2.8783 1.3711
H -0.0531 -1.6328 0.0842
H -1.9684 -2.8757 -1.0394
H -0.2604 -0.0179 1.7515
H 2.9977 0.4365 2.5220
H 0.1819 -1.1525 -3.6319
H 2.3898 1.5488 3.7449
C 2.1130 0.9777 2.8577
H -0.2227 0.5974 -1.9368
C 0.1643 -0.3749 -1.6151
H 0.8138 3.3933 3.1550
C -0.4942 -0.6887 -0.2795
H 2.1265 -1.2739 -1.6594
C -4.3571 -2.8295 -0.7543
H 0.9310 1.9102 -0.2457
C -0.2276 -1.4173 -2.6557
C -2.2976 -1.8816 -1.3729
F -4.0892 -4.0799 -1.1547
H 0.2254 -2.3743 -2.3750
C 2.1073 0.1493 -0.0358
C 1.0991 1.1497 0.5273
H 3.5807 2.3489 0.9791
O -3.7346 -1.9055 -1.4853
H -2.3770 -1.0032 0.4423
H 1.3617 0.2466 3.1585
SMILES: CC(C)(C)[C@H]1CC[C@H]2CC[C@H](OC(F)(F)F)N[C@@H]2C1

43
C14H24F3NO
H -3.7494 2.7018 -0.9174
C -1.7597 0.0899 0.1710
H 3.1772 -3.8144 0.8692
H -2.5604 -1.9033 0.2791
H 0.3079 2.6730 -0.1729
H -0.3300 0.5777 -1.3336
C 2.1807 -1.7340 2.4021
H -1.6309 3.9179 -0.3930
O -1.5343 2.7898 -2.1384
F -0.7648 3.5671 -4.0029
C -1.6401 2.8619 -0.6534
F -1.5574 4.9707 -2.5732
H 1.4409 -3.9779 1.0936
H 3.0855 -2.1921 2.8047
H 2.0908 -3.5909 -0.5032
C 0.8649 -1.3066 0.2517
H -3.1737 2.4250 0.7283
H 3.3594 -1.3219 -0.8137
C -0.4678 0.7692 -0.2584
C -0.9027 3.8061 -2.7083
H 1.6273 0.7268 0.1672
H -0.3830 -3.0664 0.4721
H -1.5538 -1.6041 -1.1272
H 0.9708 -1.4576 -0.8315
H 0.5909 0.4063 1.5531
H 1.3277 -2.2075 2.8881
H 4.2818 -1.7635 0.6244
C 0.7264 0.1999 0.4882
C 2.1405 -1.9174 0.8850
H -3.8752 0.2668 -0.2292
C -2.9729 2.2219 -0.3245
C -1.6446 -1.4098 -0.0533
C -2.9383 0.7164 -0.5623
C 3.3803 -1.2581 0.2758
H -1.8768 0.2787 1.2456
N -0.5706 2.2051 0.0005
H 2.1932 -0.6806 2.6809
H 3.4657 -0.2088 0.5542
C 2.2091 -3.4129 0.5676
F 0.3265 4.0176 -2.1963
H -2.8454 0.5141 -1.6326
C -0.4366 -1.9968 0.6724
H -0.5793 -1.8793 1.7507
SMILES: CC(C)(C)[C@H]1CC[C@@H]2CC[C@H](OC(F)(F)F)N[C@H]2C1

12
C2H5FO3Si
O -1.1258 0.2558 -0.5475
H 2.1897 0.8568 2.0467
H 0.0601 -1.9769 -0.9816
C -0.7062 0.4508 0.7638
Si -0.4830 -0.7821 -1.6382
H -1.1060 1.3924 1.1367
H -1.0598 -0.3444 1.4277
O 1.5255 0.1534 -0.0436
F -1.7362 -1.2527 -2.4908
H 0.4180 -0.1325 -2.5868
C 0.7989 0.4840 0.8574
O 1.2249 0.8954 2.0561
SMILES: O=C(O)CO[SiH2]F

24
C11H10N2O
H -1.1577 2.6877 -2.2975
O -2.5986 -1.6372 -1.2925
C 0.2511 0.3918 1.4147
C -0.3034 2.0155 -2.3327
C -2.1638 -0.7147 -0.6514
H -2.4218 -1.6363 1.2337
C -0.6851 0.6933 -1.7228
C 2.3347 -0.8144 1.3782
H -0.0074 1.8743 -3.3731
C -1.9332 -0.7453 0.8468
H 0.0782 -0.0869 -1.7143
H -2.3788 0.1408 1.2969
C 0.8230 2.6062 -1.6071
H -0.2712 -2.8697 0.6771
C 1.6458 -1.9846 1.0726
H -0.2901 1.3207 1.5417
C -0.4458 -0.7739 1.1019
N 1.7086 3.0454 -1.0082
C 0.2635 -1.9632 0.9302
H 2.1637 1.2900 1.7743
H 3.4103 -0.8297 1.4809
H 2.1849 -2.9121 0.9407
N -1.8427 0.5276 -1.2395
C 1.6356 0.3746 1.5496
SMILES: N#CC/C=N/C(=O)Cc1ccccc1

12
C4H6N2
H -1.5568 -1.1675 1.6171
H 1.8358 0.1787 -1.0695
C 0.9304 0.2857 -1.6705
H 0.9327 1.2584 -2.1587
H -2.3772 -0.0596 0.4908
C -0.2691 -0.0541 0.3314
H 0.9250 -0.4694 -2.4542
H -1.5382 0.5611 1.9336
C 0.9803 -0.1952 1.0751
C -1.5190 -0.1875 1.1423
N -0.3029 0.1634 -0.9200
N 1.9590 -0.3138 1.6825
SMILES: C/N=C(/C)C#N